# Geometry and vibrations of CC[C@H]1C=C1c1ccco1, C9H10O, computed (gas phase, Å, at the energy minimum)

20
C9H10O
C 0.053 -0.013 2.674
C -0.492 1.204 1.938
C -1.330 0.821 0.739
C -1.420 1.695 -0.479
C -0.707 0.613 -0.612
C 0.120 -0.256 -1.373
C 0.721 -1.442 -1.064
C 1.429 -1.852 -2.232
C 1.206 -0.887 -3.160
O 0.414 0.093 -2.661
H -0.759 -0.668 2.994
H 0.714 -0.591 2.028
H 0.617 0.275 3.560
H -1.097 1.805 2.621
H 0.331 1.839 1.602
H -2.195 0.206 0.989
H -1.809 2.600 -0.904
H 0.652 -1.949 -0.118
H 2.022 -2.738 -2.366
H 1.528 -0.757 -4.177

Vibrational wavenumbers, cm⁻¹: 53, 75, 89, 142, 205, 237, 318, 402, 447, 508, 545, 606, 653, 722, 757, 790, 829, 857, 883, 885, 900, 953, 1000, 1031, 1037, 1054, 1106, 1121, 1140, 1181, 1212, 1249, 1270, 1296, 1346, 1408, 1412, 1420, 1491, 1506, 1511, 1513, 1595, 1816, 3026, 3033, 3048, 3072, 3108, 3113, 3260, 3271, 3287, 3290
Zero-point energy: 103.0 kcal/mol
Entropy at 298.15 K (vibrations below 60 cm^-1 counted as 60): 404.7 J/(mol K)
Rotational constants (GHz): 2.808, 0.821, 0.664